**Reaction enthalpies from bond strengths, calculated (isolated molecules, 298.15 K, bond dissociation enthalpies in kJ/mol, machine-learned potential, ±2 kJ/mol)**

CC(=O)NC1NC1C + OO → CC(=O)NC1NC1CO + O
Broken: C-H in CC(=O)NC1NC1C 412.5, O-O in OO 209.5
Formed: C-O in CC(=O)NC1NC1CO 395.1, H-O in O 496.4
ΔH = 622.0 - 891.5 = -269.5 kJ/mol

CC(C)C1NC1C(F)F + CCl → C + CC(C)C1(Cl)NC1C(F)F
Broken: H-C in CC(C)C1NC1C(F)F 433.7, C-Cl in CCl 349.7
Formed: H-C in C 438.0, C-Cl in CC(C)C1(Cl)NC1C(F)F 370.0
ΔH = 783.4 - 808.0 = -24.6 kJ/mol

CC1NC1CC(=O)O + Cl → CC1NC1(Cl)CC(=O)O + [H][H]
Broken: C-H in CC1NC1CC(=O)O 433.1, Cl-H in Cl 431.1
Formed: C-Cl in CC1NC1(Cl)CC(=O)O 368.4, H-H in [H][H] 435.4
ΔH = 864.2 - 803.8 = 60.4 kJ/mol